Calculated conformers (isolated molecules, atoms numbered as in the SMILES, hydrogens last, machine-learned potential, ±0.004 eV):

C[Si](C)(C)[C@@H]1CO[C@@H](Cc2cnoc2)CC[C@@H]1O

{"conformer": "1", "shape": "C1-Si2-C5-C6 45°; O7-C8-C9-C10 65°; C8-C9-C10-C11 -68°; C16-C17-O18-H41 55°", "relative_energy_ev": 0.000}
{"conformer": "2", "shape": "C1-Si2-C5-C6 44°; O7-C8-C9-C10 66°; C8-C9-C10-C11 102°; C16-C17-O18-H41 55°", "relative_energy_ev": 0.028}
{"conformer": "3", "shape": "C1-Si2-C5-C6 -73°; O7-C8-C9-C10 -168°; C8-C9-C10-C11 67°; C16-C17-O18-H41 54°", "relative_energy_ev": 0.033}
{"conformer": "4", "shape": "C1-Si2-C5-C6 45°; O7-C8-C9-C10 -64°; C8-C9-C10-C11 65°; C16-C17-O18-H41 57°", "relative_energy_ev": 0.050}
{"conformer": "5", "shape": "C1-Si2-C5-C6 166°; O7-C8-C9-C10 -172°; C8-C9-C10-C11 -97°; C16-C17-O18-H41 54°", "relative_energy_ev": 0.052}

C[Si](C)(C)[C@@H]1CO[C@H](Cc2cnoc2)CC[C@H]1O

{"conformer": "1", "shape": "C1-Si2-C5-C6 -41°; O7-C8-C9-C10 64°; C8-C9-C10-C11 104°; C16-C17-O18-H41 -56°", "relative_energy_ev": 0.000}
{"conformer": "2", "shape": "C1-Si2-C5-C6 -161°; O7-C8-C9-C10 64°; C8-C9-C10-C11 112°; C16-C17-O18-H41 51°", "relative_energy_ev": 0.021}
{"conformer": "3", "shape": "C1-Si2-C5-C6 83°; O7-C8-C9-C10 58°; C8-C9-C10-C11 123°; C16-C17-O18-H41 -178°", "relative_energy_ev": 0.026}
{"conformer": "4", "shape": "C1-Si2-C5-C6 -157°; O7-C8-C9-C10 58°; C8-C9-C10-C11 82°; C16-C17-O18-H41 -177°", "relative_energy_ev": 0.038}
{"conformer": "5", "shape": "C1-Si2-C5-C6 76°; O7-C8-C9-C10 177°; C8-C9-C10-C11 92°; C16-C17-O18-H41 -55°", "relative_energy_ev": 0.052}

CO[C@@](O)(CF)Cc1ccc(Cl)cc1

{"conformer": "1", "shape": "C1-O2-C3-O4 59°; O2-C3-O4-H18 69°; O2-C3-C5-F6 -69°; O2-C3-C7-C8 -169°; C3-C7-C8-C9 -72°", "relative_energy_ev": 0.000}
{"conformer": "2", "shape": "C1-O2-C3-O4 -65°; O2-C3-O4-H18 -57°; O2-C3-C5-F6 59°; O2-C3-C7-C8 -178°; C3-C7-C8-C9 94°", "relative_energy_ev": 0.016}
{"conformer": "3", "shape": "C1-O2-C3-O4 69°; O2-C3-O4-H18 52°; O2-C3-C5-F6 69°; O2-C3-C7-C8 -171°; C3-C7-C8-C9 100°", "relative_energy_ev": 0.018}
{"conformer": "4", "shape": "C1-O2-C3-O4 -64°; O2-C3-O4-H18 91°; O2-C3-C5-F6 -83°; O2-C3-C7-C8 -70°; C3-C7-C8-C9 72°", "relative_energy_ev": 0.042}
{"conformer": "5", "shape": "C1-O2-C3-O4 -55°; O2-C3-O4-H18 -64°; O2-C3-C5-F6 -66°; O2-C3-C7-C8 67°; C3-C7-C8-C9 95°", "relative_energy_ev": 0.051}

C=C[C@@H]1CC[C@@H]2Sc3sncc3[C@@H]2C1

{"conformer": "1", "shape": "C1-C2-C3-C4 -119°; C2 on C3 equatorial; S7 on C6 axial; C12 on C13 equatorial", "relative_energy_ev": 0.000}
{"conformer": "2", "shape": "C1-C2-C3-C4 121°; C2 on C3 equatorial; S7 on C6 axial; C12 on C13 equatorial", "relative_energy_ev": 0.017}
{"conformer": "3", "shape": "C1-C2-C3-C4 5°; C2 on C3 equatorial; S7 on C6 axial; C12 on C13 equatorial", "relative_energy_ev": 0.017}
{"conformer": "4", "shape": "C1-C2-C3-C4 -121°; C2 on C3 axial; S7 on C6 equatorial; C12 on C13 axial", "relative_energy_ev": 0.081}
{"conformer": "5", "shape": "C1-C2-C3-C4 -15°; C2 on C3 axial; S7 on C6 equatorial; C12 on C13 axial", "relative_energy_ev": 0.105}